Deprotonation enthalpies, computed (isolated molecules, 298.15 K, ±0.02 eV)

CCC=NC(=O)CC#N:

ion formed          atom  deprotonation enthalpy (eV)
CCC=NC(=O)[CH-]C#N  C     14.568

CCC=NC(=O)CC(C)=O:

ion formed              atom  deprotonation enthalpy (eV)
CCC=NC(=O)[CH-]C(C)=O   C     14.702
[CH2-]C(=O)CC(=O)N=CCC  C     15.436

CCC=NC(=O)CO:

ion formed        atom  deprotonation enthalpy (eV)
CCC=NC(=O)[CH-]O  C     15.450
CCC=NC(=O)C[O-]   O     15.831

CCC=NC(=O)CSC:

ion formed         atom  deprotonation enthalpy (eV)
CCC=NC(=O)[CH-]SC  C     15.314

CCCC(=O)N=C[Si](C)(C)C:

ion formed                  atom  deprotonation enthalpy (eV)
CC[CH-]C(=O)N=C[Si](C)(C)C  C     15.540

CN(C)C=NC(=O)CC(F)(F)F:

ion formed                  atom  deprotonation enthalpy (eV)
CN(C)C=NC(=O)[CH-]C(F)(F)F  C     15.361